Calculated bond dissociation enthalpy by substituent (gas phase, 298.15 K, ±2 kJ/mol)

substituent	molecule	product	bond dissociation enthalpy (kJ/mol)
ethynyl	C#CC(C=C)OC#N	C#C[C](C=C)OC#N + [H]	324
2-furyl	C=CC(OC#N)c1ccco1	C=C[C](OC#N)c1ccco1 + [H]	327
2-thienyl	C=CC(OC#N)c1cccs1	C=C[C](OC#N)c1cccs1 + [H]	329
4-cyanophenyl	C=CC(OC#N)c1ccc(C#N)cc1	C=C[C](OC#N)c1ccc(C#N)cc1 + [H]	335
4-aminophenyl	C=CC(OC#N)c1ccc(N)cc1	C=C[C](OC#N)c1ccc(N)cc1 + [H]	336
4-pyridyl	C=CC(OC#N)c1ccncc1	C=C[C](OC#N)c1ccncc1 + [H]	338
acetyl	C=CC(OC#N)C(C)=O	C=C[C](OC#N)C(C)=O + [H]	340
silyl	C=CC([SiH3])OC#N	C=C[C]([SiH3])OC#N + [H]	340
methoxycarbonyl	C=CC(OC#N)C(=O)OC	C=C[C](OC#N)C(=O)OC + [H]	340
carboxy	C=CC(OC#N)C(=O)O	C=C[C](OC#N)C(=O)O + [H]	341
4-chlorophenyl	C=CC(OC#N)c1ccc(Cl)cc1	C=C[C](OC#N)c1ccc(Cl)cc1 + [H]	346
methylthio	C=CC(OC#N)SC	C=C[C](OC#N)SC + [H]	350
2-oxopropyl	C=CC(CC(C)=O)OC#N	C=C[C](CC(C)=O)OC#N + [H]	359
propargyl	C#CCC(C=C)OC#N	C#CC[C](C=C)OC#N + [H]	361
nitro	C=CC(OC#N)[N+](=O)[O-]	C=C[C](OC#N)[N+](=O)[O-] + [H]	364
hydroxymethyl	C=CC(CO)OC#N	C=C[C](CO)OC#N + [H]	365
cyanomethyl	C=CC(CC#N)OC#N	C=C[C](CC#N)OC#N + [H]	366
bromo	C=CC(Br)OC#N	C=C[C](Br)OC#N + [H]	367
methoxy	C=CC(OC)OC#N	C=C[C](OC)OC#N + [H]	372
acetoxy	C=CC(OC#N)OC(C)=O	C=C[C](OC#N)OC(C)=O + [H]	376

substituent	molecule	product	bond dissociation enthalpy (kJ/mol)
tert-butyl	CC(C)(C)Cc1cccc(N=[N+]=[N-])c1	CC(C)(C)Cc1[c]ccc(N=[N+]=[N-])c1 + [H]	474
isopropyl	CC(C)Cc1cccc(N=[N+]=[N-])c1	CC(C)Cc1[c]ccc(N=[N+]=[N-])c1 + [H]	474
H	Cc1cccc(N=[N+]=[N-])c1	Cc1[c]ccc(N=[N+]=[N-])c1 + [H]	474
mercapto	[N-]=[N+]=Nc1cccc(CS)c1	[N-]=[N+]=Nc1cc[c]c(CS)c1 + [H]	476
carboxy	[N-]=[N+]=Nc1cccc(CC(=O)O)c1	[N-]=[N+]=Nc1cc[c]c(CC(=O)O)c1 + [H]	476
formyl	[N-]=[N+]=Nc1cccc(CC=O)c1	[N-]=[N+]=Nc1cc[c]c(CC=O)c1 + [H]	476
nitro	[N-]=[N+]=Nc1cccc(C[N+](=O)[O-])c1	[N-]=[N+]=Nc1cc[c]c(C[N+](=O)[O-])c1 + [H]	478
cyano	N#CCc1cccc(N=[N+]=[N-])c1	N#CCc1[c]ccc(N=[N+]=[N-])c1 + [H]	480

substituent	molecule	product	bond dissociation enthalpy (kJ/mol)
phenyl	CC(C)(C)N1CCC(c2ccccc2)C1	CC(C)(C)N1CC[C](c2ccccc2)C1 + [H]	353
formyl	CC(C)(C)N1CCC(C=O)C1	CC(C)(C)N1CC[C](C=O)C1 + [H]	363
methoxycarbonyl	COC(=O)C1CCN(C(C)(C)C)C1	COC(=O)[C]1CCN(C(C)(C)C)C1 + [H]	375
carboxy	CC(C)(C)N1CCC(C(=O)O)C1	CC(C)(C)N1CC[C](C(=O)O)C1 + [H]	380
methylthio	CSC1CCN(C(C)(C)C)C1	CS[C]1CCN(C(C)(C)C)C1 + [H]	383
mercapto	CC(C)(C)N1CCC(S)C1	CC(C)(C)N1CC[C](S)C1 + [H]	386
nitro	CC(C)(C)N1CCC([N+](=O)[O-])C1	CC(C)(C)N1CC[C]([N+](=O)[O-])C1 + [H]	388
cyclopropyl	CC(C)(C)N1CCC(C2CC2)C1	CC(C)(C)N1CC[C](C2CC2)C1 + [H]	394
acetamido	CC(=O)NC1CCN(C(C)(C)C)C1	CC(=O)N[C]1CCN(C(C)(C)C)C1 + [H]	395
methoxy	COC1CCN(C(C)(C)C)C1	CO[C]1CCN(C(C)(C)C)C1 + [H]	397
methyl	CC1CCN(C(C)(C)C)C1	C[C]1CCN(C(C)(C)C)C1 + [H]	398
tert-butyl	CC(C)(C)C1CCN(C(C)(C)C)C1	CC(C)(C)[C]1CCN(C(C)(C)C)C1 + [H]	399
ethyl	CCC1CCN(C(C)(C)C)C1	CC[C]1CCN(C(C)(C)C)C1 + [H]	400
benzyl	CC(C)(C)N1CCC(Cc2ccccc2)C1	CC(C)(C)N1CC[C](Cc2ccccc2)C1 + [H]	401
isopropyl	CC(C)C1CCN(C(C)(C)C)C1	CC(C)[C]1CCN(C(C)(C)C)C1 + [H]	401
hydroxy	CC(C)(C)N1CCC(O)C1	CC(C)(C)N1CC[C](O)C1 + [H]	403
H	CC(C)(C)N1CCCC1	CC(C)(C)N1C[CH]CC1 + [H]	407
methylsulfonyl	CC(C)(C)N1CCC(S(C)(=O)=O)C1	CC(C)(C)N1CC[C](S(C)(=O)=O)C1 + [H]	409
hydroxymethyl	CC(C)(C)N1CCC(CO)C1	CC(C)(C)N1CC[C](CO)C1 + [H]	416
fluoro	CC(C)(C)N1CCC(F)C1	CC(C)(C)N1CC[C](F)C1 + [H]	417